**Conformers, computed (gas phase, atoms numbered as in the SMILES, hydrogens last, machine-learned potential, ±0.4 kJ/mol)**

N[C@@H]([C@H]1COSC1)[N+](=O)[O-]

conformer	shape	ΔE (kJ/mol)
1	H11-N1-C2-C3 -64°; N1-C2-C3-C4 -179°; N1-C2-N8-O9 132°	0.0
2	H11-N1-C2-C3 176°; N1-C2-C3-C4 178°; N1-C2-N8-O9 144°	1.1
3	H11-N1-C2-C3 -49°; N1-C2-C3-C4 -50°; N1-C2-N8-O9 -10°	2.3
4	H11-N1-C2-C3 -65°; N1-C2-C3-C4 62°; N1-C2-N8-O9 148°	7.9
5	H11-N1-C2-C3 -65°; N1-C2-C3-C4 70°; N1-C2-N8-O9 -29°	8.6

C=C/C=N\N

conformer	shape	ΔE (kJ/mol)
1	C1-C2-C3-N4 173°; C3-N4-N5-H10 -38°	0.0
2	C1-C2-C3-N4 29°; C3-N4-N5-H10 156°	5.9
3	C1-C2-C3-N4 68°; C3-N4-N5-H10 -29°	16.2

C[C@@H](c1ccccc1C(=O)O)c1cnnc2c1cnc1ncsc12

conformer	shape	ΔE (kJ/mol)
1	C1-C2-C3-C4 87°; C7-C8-C9-O10 -164°; C8-C9-O11-H33 -179°; C1-C2-C12-C13 -12°	0.0
2	C1-C2-C3-C4 12°; C7-C8-C9-O10 -170°; C8-C9-O11-H33 -179°; C1-C2-C12-C13 -93°	0.5
3	C1-C2-C3-C4 81°; C7-C8-C9-O10 156°; C8-C9-O11-H33 177°; C1-C2-C12-C13 -13°	0.9
4	C1-C2-C3-C4 85°; C7-C8-C9-O10 21°; C8-C9-O11-H33 179°; C1-C2-C12-C13 -12°	8.5
5	C1-C2-C3-C4 -94°; C7-C8-C9-O10 143°; C8-C9-O11-H33 178°; C1-C2-C12-C13 -5°	9.7

C=C(C)C(=C)CO/C=C/OC(F)(F)F

conformer	shape	ΔE (kJ/mol)
1	C1-C2-C4-C5 180°; C2-C4-C6-O7 180°; C4-C6-O7-C8 -180°; C6-O7-C8-C9 -1°; C8-C9-O10-C11 -178°	0.0
2	C1-C2-C4-C5 49°; C2-C4-C6-O7 44°; C4-C6-O7-C8 68°; C6-O7-C8-C9 4°; C8-C9-O10-C11 120°	2.5
3	C1-C2-C4-C5 -179°; C2-C4-C6-O7 -179°; C4-C6-O7-C8 -171°; C6-O7-C8-C9 -152°; C8-C9-O10-C11 123°	4.5
4	C1-C2-C4-C5 180°; C2-C4-C6-O7 -68°; C4-C6-O7-C8 -174°; C6-O7-C8-C9 -151°; C8-C9-O10-C11 123°	6.1
5	C1-C2-C4-C5 -179°; C2-C4-C6-O7 -69°; C4-C6-O7-C8 179°; C6-O7-C8-C9 0°; C8-C9-O10-C11 -2°	8.5

COC(=O)c1cccc(OCC(F)(F)F)c1

conformer	shape	ΔE (kJ/mol)
1	C1-O2-C3-O4 0°; O2-C3-C5-C6 1°; C8-C9-O10-C11 -180°; C9-O10-C11-C12 180°; O10-C11-C12-F13 60°	0.0
2	C1-O2-C3-O4 0°; O2-C3-C5-C6 180°; C8-C9-O10-C11 179°; C9-O10-C11-C12 -179°; O10-C11-C12-F13 179°	1.7
3	C1-O2-C3-O4 0°; O2-C3-C5-C6 -180°; C8-C9-O10-C11 0°; C9-O10-C11-C12 180°; O10-C11-C12-F13 60°	3.5
4	C1-O2-C3-O4 0°; O2-C3-C5-C6 -1°; C8-C9-O10-C11 0°; C9-O10-C11-C12 -180°; O10-C11-C12-F13 180°	4.2

CS[C@@H]1CCNC[C@@H](/N=N/[C@]2(C(F)F)N[C@H]2C(=O)OCF)CN1

conformer	shape	ΔE (kJ/mol)
1	C1-S2-C3-C4 55°; C7-C8-N9-N10 2°; N9-N10-C11-C12 -166°; N10-C11-C12-F13 56°; N15-C16-C17-O18 12°	0.0
2	C1-S2-C3-C4 -180°; C7-C8-N9-N10 -152°; N9-N10-C11-C12 143°; N10-C11-C12-F13 64°; N15-C16-C17-O18 -154°	0.7
3	C1-S2-C3-C4 59°; C7-C8-N9-N10 -99°; N9-N10-C11-C12 154°; N10-C11-C12-F13 65°; N15-C16-C17-O18 27°	6.7
4	C1-S2-C3-C4 61°; C7-C8-N9-N10 -115°; N9-N10-C11-C12 -156°; N10-C11-C12-F13 -61°; N15-C16-C17-O18 11°	9.3
5	C1-S2-C3-C4 -171°; C7-C8-N9-N10 -125°; N9-N10-C11-C12 -167°; N10-C11-C12-F13 103°; N15-C16-C17-O18 4°	10.0